## Conformers (computed, isolated molecules, atoms numbered as in the SMILES, hydrogens last, from a machine-learned potential, ±0.004 eV)

### CCO[C@@H]1C[C@@H]2S[C@@H](C(N)=O)C[C@@]2(C(C)(C)C)NCN1

{"conformer": "1", "shape": "C1-C2-O3-C4 172°; C2-O3-C4-C5 -171°; S7-C8-C9-N10 21°; C8-C9-N10-H31 -12°; C12-C13-C14-C15 42°", "relative_energy_ev": 0.000}
{"conformer": "2", "shape": "C1-C2-O3-C4 -175°; C2-O3-C4-C5 -69°; S7-C8-C9-N10 22°; C8-C9-N10-H31 -179°; C12-C13-C14-C15 40°", "relative_energy_ev": 0.052}
{"conformer": "3", "shape": "C1-C2-O3-C4 -175°; C2-O3-C4-C5 -71°; S7-C8-C9-N10 17°; C8-C9-N10-H31 -178°; C12-C13-C14-C15 -34°", "relative_energy_ev": 0.084}

### CCO[C@@H]1C[C@@H]2S[C@@H](C(N)=O)C[C@]2(C(C)(C)C)NCN1

{"conformer": "1", "shape": "C1-C2-O3-C4 -111°; C2-O3-C4-C5 -170°; S7-C8-C9-N10 22°; C8-C9-N10-H31 -178°; C12-C13-C14-C15 -166°", "relative_energy_ev": 0.000}
{"conformer": "2", "shape": "C1-C2-O3-C4 172°; C2-O3-C4-C5 -171°; S7-C8-C9-N10 25°; C8-C9-N10-H31 -10°; C12-C13-C14-C15 174°", "relative_energy_ev": 0.024}
{"conformer": "3", "shape": "C1-C2-O3-C4 173°; C2-O3-C4-C5 -175°; S7-C8-C9-N10 22°; C8-C9-N10-H31 -13°; C12-C13-C14-C15 -48°", "relative_energy_ev": 0.046}
{"conformer": "4", "shape": "C1-C2-O3-C4 -173°; C2-O3-C4-C5 -68°; S7-C8-C9-N10 33°; C8-C9-N10-H31 180°; C12-C13-C14-C15 -179°", "relative_energy_ev": 0.053}
{"conformer": "5", "shape": "C1-C2-O3-C4 -103°; C2-O3-C4-C5 -168°; S7-C8-C9-N10 22°; C8-C9-N10-H31 -11°; C12-C13-C14-C15 72°", "relative_energy_ev": 0.127}

### CCO[C@@H]1C[C@@H]2S[C@H](C(N)=O)C[C@@]2(C(C)(C)C)NCN1

{"conformer": "1", "shape": "C1-C2-O3-C4 -113°; C2-O3-C4-C5 -169°; S7-C8-C9-N10 29°; C8-C9-N10-H31 -25°; C12-C13-C14-C15 -75°", "relative_energy_ev": 0.000}
{"conformer": "2", "shape": "C1-C2-O3-C4 -65°; C2-O3-C4-C5 -62°; S7-C8-C9-N10 26°; C8-C9-N10-H31 -177°; C12-C13-C14-C15 -79°", "relative_energy_ev": 0.042}
{"conformer": "3", "shape": "C1-C2-O3-C4 167°; C2-O3-C4-C5 59°; S7-C8-C9-N10 29°; C8-C9-N10-H31 -176°; C12-C13-C14-C15 -75°", "relative_energy_ev": 0.049}
{"conformer": "4", "shape": "C1-C2-O3-C4 169°; C2-O3-C4-C5 -164°; S7-C8-C9-N10 29°; C8-C9-N10-H31 -176°; C12-C13-C14-C15 -75°", "relative_energy_ev": 0.049}
{"conformer": "5", "shape": "C1-C2-O3-C4 87°; C2-O3-C4-C5 -148°; S7-C8-C9-N10 29°; C8-C9-N10-H31 -176°; C12-C13-C14-C15 -75°", "relative_energy_ev": 0.093}